# Tautomers, computed (isolated molecules, 298.15 K, ±0.3 to 0.6 kcal/mol)

tautomer A              tautomer B              ΔH (A to B) (kcal/mol)  ΔG (A to B) (kcal/mol)
CCC(=O)OC(=O)CP(C)C     CC=C(O)OC(O)=CP(C)C     38.3                    38.4
CCC(=O)OC(=O)CP(C)C     CCC(=O)OC(O)=CP(C)C     17.1                    17.3
CCC(=O)OC(=O)CP(C)C     CC=C(O)OC(=O)CP(C)C     17.3                    17.8
O=C(OCF)C(O)Cc1ccccc1   OC(Cc1ccccc1)=C(O)OCF   23.2                    22.7
O=C(OCF)C(O)Cc1ccccc1   OC(=Cc1ccccc1)C(O)OCF   19.8                    19.9
O=C(OCF)C(O)Cc1ccccc1   O=C(Cc1ccccc1)C(O)OCF   10.5                    10.2
CCC(=O)C=CCCN           CCC(=O)CC=CCN           2.5                     2.2
CCC(=O)C=CCCN           CC=C(O)CC=CCN           11.5                    12.9
CCC(=O)C=CCCN           CC=C(O)C=CCCN           9.2                     9.1
CCC(=O)C=CCCN           CCC(O)=CC=CCN           8.7                     8.8
COCNC(=O)OCSC           COCN=C(O)OCSC           16.4                    17.0
CC(=O)OC(C)CC(F)(F)F    C=C(O)OC(C)CC(F)(F)F    26.3                    27.2
O=[N+]([O-])CP[SiH3]    [O-][N+](O)=CP[SiH3]    8.9                     9.2
NC(=O)c1cccc(C=CCCl)c1  N=C(O)c1cccc(C=CCCl)c1  11.5                    11.8
CC(=O)CCC(=O)C(=O)CS    C=C(O)C=CC(O)C(=O)CS    21.5                    22.1
CC(=O)CCC(=O)C(=O)CS    CC(O)=CC=C(O)C(O)C=S    27.1                    28.0
CC(=O)CCC(=O)C(=O)CS    C=C(O)CC=C(O)C(O)=CS    23.5                    24.9
CC(=O)CCC(=O)C(=O)CS    C=C(O)CCC(=O)C(O)=CS    10.9                    12.6